# Bond dissociation enthalpies (calculated, isolated molecules, 298.15 K, some bonds left out, from a machine-learned potential, ±0.5 kcal/mol)

## CC(C)COCS(C)(=O)=O

bond,radicals formed,bond dissociation enthalpy (kcal/mol)
C-C,isopropyl radical (C[CH]C) + [CH2]OCS(C)(=O)=O,87.8
C-O,[CH2]C(C)C + CS(=O)(=O)C[O],89.6
C-O,CC(C)C[O] + [CH2]S(C)(=O)=O,87.2
C-S,[CH2]OCC(C)C + C[S](=O)=O,67.5
C-S,CC(C)COC[S](=O)=O + methyl radical ([CH3]),71.0
C-H,[CH2]C(C)COCS(C)(=O)=O + hydrogen atom ([H]),102.2
C-H,C[C](C)COCS(C)(=O)=O + hydrogen atom ([H]),98.0
C-H,CC(C)[CH]OCS(C)(=O)=O + hydrogen atom ([H]),97.0
C-H,CC(C)CO[CH]S(C)(=O)=O + hydrogen atom ([H]),96.2
C-H,[CH2]S(=O)(=O)COCC(C)C + hydrogen atom ([H]),104.7

## CC(C)COCc1ccccc1

bond,radicals formed,bond dissociation enthalpy (kcal/mol)
C-C,methyl radical ([CH3]) + C[CH]COCc1ccccc1,89.7
C-C,isopropyl radical (C[CH]C) + [CH2]OCc1ccccc1,86.1
C-O,[CH2]C(C)C + [O]Cc1ccccc1,86.8
C-O,CC(C)C[O] + benzyl radical ([CH2]c1ccccc1),73.1
C-C,[CH2]OCC(C)C + phenyl radical ([c]1ccccc1),99.2
C-H,[CH2]C(C)COCc1ccccc1 + hydrogen atom ([H]),102.0
C-H,C[C](C)COCc1ccccc1 + hydrogen atom ([H]),97.9
C-H,CC(C)[CH]OCc1ccccc1 + hydrogen atom ([H]),95.8
C-H,CC(C)CO[CH]c1ccccc1 + hydrogen atom ([H]),83.3
C-H,CC(C)COCc1[c]cccc1 + hydrogen atom ([H]),112.6
C-H,CC(C)COCc1c[c]ccc1 + hydrogen atom ([H]),112.5
C-H,CC(C)COCc1cc[c]cc1 + hydrogen atom ([H]),112.8

## CCCOCC

bond,radicals formed,bond dissociation enthalpy (kcal/mol)
C-C,methyl radical ([CH3]) + [CH2]COCC,90.4
C-C,ethyl radical ([CH2]C) + [CH2]OCC,86.1
C-O,[CH2]CC + CC[O],86.1
C-O,CCC[O] + ethyl radical ([CH2]C),85.8
C-C,[CH2]OCCC + methyl radical ([CH3]),87.2
C-H,[CH2]CCOCC + hydrogen atom ([H]),101.6
C-H,C[CH]COCC + hydrogen atom ([H]),99.9
C-H,CC[CH]OCC + hydrogen atom ([H]),95.3
C-H,C[CH]OCCC + hydrogen atom ([H]),94.9
C-H,[CH2]COCCC + hydrogen atom ([H]),102.5